Computed bond lengths and angles of CN(C)[C@H]1C[C@@H](F)CCC1=O (gas phase, atoms numbered as in the SMILES, hydrogens last):

bond: length (Å)
C1-N2: 1.454
N2-C3: 1.456
N2-C4: 1.446
C4-C5: 1.534
C5-C6: 1.514
C6-F7: 1.392
C6-C8: 1.512
C8-C9: 1.530
C9-C10: 1.516
C10=O11: 1.210
C10-C4: 1.533

angle: value (degrees)
C1-N2-C3: 111.3
C1-N2-C4: 112.7
C3-N2-C4: 115.6
N2-C4-C5: 112.3
N2-C4-C10: 117.2
C5-C4-C10: 108.7
C4-C5-C6: 110.8
C5-C6-F7: 108.8
C5-C6-C8: 111.7
F7-C6-C8: 109.0
C6-C8-C9: 110.1
C8-C9-C10: 111.0
C9-C10-O11: 122.4
C9-C10-C4: 114.5